**Tautomers, computed (isolated molecules, 298.15 K, ±0.4 kcal/mol)**

tautomer A     tautomer B     ΔH (A to B) (kcal/mol)  ΔG (A to B) (kcal/mol)
C=C(S)OCB(O)O  CC(=S)OCB(O)O  -14.1                   -14.3